Conformers (computed, gas phase, atoms numbered as in the SMILES, hydrogens last, ±0.1 kcal/mol)

**COc1ccc(/C(O)=C/C(=O)CNC(C)=O)cc1**

conformer,shape,relative energy (kcal/mol)
1,C1-O2-C3-C4 180°; C5-C6-C7-O8 168°; C6-C7-O8-H24 179°; C7-C9-C10-O11 1°; C9-C10-C12-N13 179°; hydrogen bond O8-H···O11 1.64 Å,0.00
2,C1-O2-C3-C4 179°; C5-C6-C7-O8 12°; C6-C7-O8-H24 -179°; C7-C9-C10-O11 0°; C9-C10-C12-N13 180°; hydrogen bond O8-H···O11 1.64 Å,0.16
3,C1-O2-C3-C4 -1°; C5-C6-C7-O8 -166°; C6-C7-O8-H24 -180°; C7-C9-C10-O11 0°; C9-C10-C12-N13 -179°; hydrogen bond O8-H···O11 1.65 Å,0.39
4,C1-O2-C3-C4 -180°; C5-C6-C7-O8 173°; C6-C7-O8-H24 179°; C7-C9-C10-O11 0°; C9-C10-C12-N13 -168°; hydrogen bond O8-H···O11 1.63 Å,1.66

**COc1ccc(/C(O)=C\C(=O)CNC(C)=O)cc1**

conformer,shape,relative energy (kcal/mol)
1,C1-O2-C3-C4 179°; C5-C6-C7-O8 45°; C6-C7-O8-H24 11°; C7-C9-C10-O11 -6°; C9-C10-C12-N13 -179°,0.00
2,C1-O2-C3-C4 0°; C5-C6-C7-O8 -45°; C6-C7-O8-H24 -10°; C7-C9-C10-O11 1°; C9-C10-C12-N13 179°,0.07
3,C1-O2-C3-C4 179°; C5-C6-C7-O8 131°; C6-C7-O8-H24 -10°; C7-C9-C10-O11 4°; C9-C10-C12-N13 180°,0.08
4,C1-O2-C3-C4 -179°; C5-C6-C7-O8 -131°; C6-C7-O8-H24 10°; C7-C9-C10-O11 -2°; C9-C10-C12-N13 -180°,0.10

**CC(C)(CN[C@@]12CCC[C@@]13NCOC[C@H]3S2)c1cscc1Br**

conformer,shape,relative energy (kcal/mol)
1,C1-C2-C4-N5 -71°; C2-C4-N5-C6 173°; C4-N5-C6-C7 64°; C1-C2-C17-C18 -3°,0.00
2,C1-C2-C4-N5 -67°; C2-C4-N5-C6 -179°; C4-N5-C6-C7 71°; C1-C2-C17-C18 -1°; hydrogen bond N11-H···N5 2.11 Å,0.55
3,C1-C2-C4-N5 167°; C2-C4-N5-C6 172°; C4-N5-C6-C7 68°; C1-C2-C17-C18 115°,1.10
4,C1-C2-C4-N5 -56°; C2-C4-N5-C6 171°; C4-N5-C6-C7 154°; C1-C2-C17-C18 131°; hydrogen bond N11-H···N5 2.16 Å,1.30
5,C1-C2-C4-N5 173°; C2-C4-N5-C6 167°; C4-N5-C6-C7 81°; C1-C2-C17-C18 110°; C9 on C10 axial; C6 on C10 equatorial; S16 on C15 axial,1.68

**CS(=O)(=O)CNCF**

conformer,shape,relative energy (kcal/mol)
1,C1-S2-C5-N6 -81°; S2-C5-N6-C7 101°; C5-N6-C7-F8 -67°,0.00
2,C1-S2-C5-N6 -65°; S2-C5-N6-C7 171°; C5-N6-C7-F8 61°,0.22
3,C1-S2-C5-N6 -61°; S2-C5-N6-C7 -90°; C5-N6-C7-F8 -65°,0.61
4,C1-S2-C5-N6 167°; S2-C5-N6-C7 165°; C5-N6-C7-F8 61°,2.91
5,C1-S2-C5-N6 -51°; S2-C5-N6-C7 -55°; C5-N6-C7-F8 85°,3.04

16
CS(=O)(=O)CNCF conformer 1, 0.00 kcal/mol
C -1.056 -1.110 1.259
S 0.250 0.042 1.526
O -0.105 0.868 2.643
O 1.493 -0.679 1.519
C 0.306 1.139 0.096
N 0.983 0.608 -1.050
C 0.231 0.090 -2.110
F -0.483 -1.087 -1.785
H -1.999 -0.573 1.215
H -1.034 -1.762 2.130
H -0.868 -1.669 0.350
H 0.837 1.996 0.516
H -0.710 1.447 -0.149
H 1.794 0.061 -0.799
H -0.524 0.806 -2.427
H 0.887 -0.178 -2.932

16
CS(=O)(=O)CNCF conformer 2, 0.22 kcal/mol
C -1.467 0.122 1.662
S -1.440 -0.784 0.149
O -2.198 -0.050 -0.824
O -1.746 -2.156 0.424
C 0.263 -0.710 -0.368
N 0.615 0.656 -0.675
C 1.989 0.883 -0.896
F 2.491 0.146 -1.978
H -2.514 0.183 1.948
H -1.058 1.112 1.482
H -0.898 -0.421 2.411
H 0.880 -1.087 0.448
H 0.321 -1.411 -1.206
H 0.039 1.014 -1.425
H 2.157 1.931 -1.125
H 2.565 0.574 -0.027

16
CS(=O)(=O)CNCF conformer 3, 0.61 kcal/mol
C -1.287 -0.126 -1.774
S -0.753 -1.149 -0.439
O 0.504 -1.734 -0.808
O -1.843 -1.982 -0.025
C -0.454 0.012 0.890
N 0.569 0.967 0.534
C 1.897 0.596 0.856
F 2.087 0.496 2.242
H -1.434 -0.797 -2.617
H -0.508 0.599 -1.988
H -2.224 0.354 -1.504
H -0.208 -0.617 1.749
H -1.401 0.510 1.085
H 0.348 1.892 0.867
H 2.587 1.355 0.500
H 2.122 -0.378 0.433

16
CS(=O)(=O)CNCF conformer 4, 2.91 kcal/mol
C -0.480 2.428 -0.747
S -0.704 1.173 0.474
O -2.105 0.908 0.592
O 0.066 1.527 1.633
C 0.116 -0.238 -0.265
N 0.257 -1.236 0.763
C 0.565 -2.530 0.312
F 1.785 -2.586 -0.387
H 0.580 2.623 -0.877
H -0.983 3.310 -0.358
H -0.949 2.111 -1.675
H 1.059 0.120 -0.689
H -0.525 -0.613 -1.063
H 0.852 -0.917 1.514
H -0.194 -2.877 -0.385
H 0.659 -3.203 1.158

**CCc1ccc(O)o1**

conformer,shape,relative energy (kcal/mol)
1,C1-C2-C3-C4 116°; C5-C6-O7-H16 176°,0.00
2,C1-C2-C3-C4 117°; C5-C6-O7-H16 0°,0.67

16
CCc1ccc(O)o1 conformer 1, 0.00 kcal/mol
C 1.735 -0.240 1.557
C 0.395 -0.908 1.256
C -0.235 -0.413 0.008
C -0.558 -0.970 -1.181
C -1.151 0.059 -1.997
C -1.134 1.164 -1.222
O -1.549 2.419 -1.453
O -0.590 0.926 -0.008
H 2.448 -0.433 0.757
H 1.614 0.838 1.648
H 2.152 -0.616 2.489
H -0.289 -0.753 2.094
H 0.525 -1.984 1.148
H -0.399 -1.999 -1.451
H -1.533 -0.015 -2.997
H -1.433 2.925 -0.645

16
CCc1ccc(O)o1 conformer 2, 0.67 kcal/mol
C 0.857 2.093 -0.861
C -0.476 1.349 -0.858
C -0.440 0.099 -0.060
C -1.075 -0.336 1.051
C -0.586 -1.663 1.330
C 0.314 -1.909 0.349
O 1.114 -2.942 0.033
O 0.430 -0.878 -0.502
H 1.136 2.386 0.150
H 1.648 1.460 -1.259
H 0.796 2.990 -1.475
H -0.766 1.112 -1.884
H -1.262 1.978 -0.443
H -1.809 0.214 1.613
H -0.865 -2.322 2.131
H 0.983 -3.632 0.686

**CO[C@@]1(C)[C@@H](C(=O)Nc2nnn[nH]2)C[C@@H](C(=O)O)[C@@H]1P(C)C**

conformer,shape,relative energy (kcal/mol)
1,C1-O2-C3-C4 56°; C3-C5-C6-O7 -141°; C5-C6-N8-C9 179°; C6-N8-C9-N10 178°; C14-C15-C16-O17 132°; hydrogen bond N8-H···O2 1.88 Å; hydrogen bond N13-H···O7 2.12 Å,0.00
2,C1-O2-C3-C4 55°; C3-C5-C6-O7 -141°; C5-C6-N8-C9 179°; C6-N8-C9-N10 178°; C14-C15-C16-O17 135°; hydrogen bond N8-H···O2 1.87 Å; hydrogen bond N13-H···O7 2.12 Å,0.41
3,C1-O2-C3-C4 54°; C3-C5-C6-O7 -141°; C5-C6-N8-C9 179°; C6-N8-C9-N10 177°; C14-C15-C16-O17 -112°; hydrogen bond N8-H···O2 1.88 Å; hydrogen bond N13-H···O7 2.12 Å,1.87
4,C1-O2-C3-C4 61°; C3-C5-C6-O7 120°; C5-C6-N8-C9 178°; C6-N8-C9-N10 -173°; C14-C15-C16-O17 123°; hydrogen bond N8-H···O2 1.99 Å; hydrogen bond N13-H···O7 2.12 Å,3.92
5,C1-O2-C3-C4 -45°; C3-C5-C6-O7 136°; C5-C6-N8-C9 179°; C6-N8-C9-N10 -174°; C14-C15-C16-O17 -136°; hydrogen bond N8-H···O2 1.82 Å; hydrogen bond N13-H···O7 2.17 Å; hydrogen bond O18-H···O7 1.85 Å,6.45